Relaxed molecules, calculated positions (Å). Atoms in the order of the SMILES, hydrogens last

CC[C@H]1CC[C@@H](c2ccncc2)CC1:

atom	x (Å)	y (Å)	z (Å)
C1	3.255	-2.337	1.762
C2	1.916	-2.673	1.120
C3	1.241	-1.481	0.453
C4	-0.072	-1.875	-0.213
C5	-0.630	-0.733	-1.072
C6	-0.276	0.654	-0.492
C7	-1.243	1.705	-0.964
C8	-2.569	1.730	-0.531
C9	-3.423	2.717	-1.004
N10	-3.061	3.667	-1.872
C11	-1.792	3.637	-2.286
C12	-0.861	2.694	-1.864
C13	-0.197	0.554	1.032
C14	0.982	-0.336	1.449
H15	3.717	-3.223	2.195
H16	3.946	-1.927	1.024
H17	3.143	-1.600	2.557
H18	1.237	-3.082	1.875
H19	2.060	-3.460	0.374
H20	1.914	-1.114	-0.332
H21	0.064	-2.769	-0.824
H22	-0.791	-2.142	0.568
H23	-0.240	-0.801	-2.088
H24	-1.715	-0.822	-1.147
H25	0.716	0.940	-0.854
H26	-2.941	0.994	0.169
H27	-4.453	2.748	-0.670
H28	-1.505	4.408	-2.990
H29	0.152	2.733	-2.239
H30	-0.101	1.547	1.474
H31	-1.134	0.135	1.408
H32	0.781	-0.761	2.436
H33	1.881	0.274	1.548

Bonds of each atom but hydrogen, with their lengths:
C1: C2 1.522, H15 1.089, H16 1.091, H17 1.090
C2: C1 1.522, C3 1.524, H18 1.095, H19 1.094
C3: C2 1.524, C4 1.524, C14 1.540, H20 1.097
C4: C3 1.524, C5 1.534, H21 1.091, H22 1.095
C5: C4 1.534, C6 1.545, H23 1.090, H24 1.091
C6: C5 1.545, C7 1.504, C13 1.529, H25 1.094
C7: C6 1.504, C8 1.395, C12 1.391
C8: C7 1.395, C9 1.388, H26 1.082
C9: C8 1.388, N10 1.337, H27 1.083
N10: C9 1.337, C11 1.335
C11: N10 1.335, C12 1.391, H28 1.083
C12: C7 1.391, C11 1.391, H29 1.081
C13: C6 1.529, C14 1.535, H30 1.091, H31 1.093
C14: C3 1.540, C13 1.535, H32 1.093, H33 1.091

Aromatic bonds: C7:C8, C7:C12, C8:C9, C9:N10, N10:C11, C11:C12

C6 [C@@H]: H25, C7, C13 clockwise seen from C5

CO[C@@H](C=O)/C=C/[SiH3]:

atom	x (Å)	y (Å)	z (Å)
C1	0.427	-0.272	2.785
O2	-0.011	-0.424	1.447
C3	0.527	0.561	0.607
C4	2.011	0.308	0.374
O5	2.819	1.177	0.169
C6	-0.141	0.519	-0.738
C7	-1.036	-0.403	-1.107
Si8	-1.793	-0.420	-2.798
H9	-0.058	-1.047	3.367
H10	1.511	-0.386	2.870
H11	0.146	0.709	3.176
H12	0.421	1.563	1.042
H13	2.285	-0.763	0.373
H14	0.186	1.296	-1.422
H15	-1.308	-1.150	-0.368
H16	-1.444	-1.666	-3.508
H17	-3.266	-0.340	-2.717
H18	-1.279	0.737	-3.557

Bonds of each atom but hydrogen, with their lengths:
C1: O2 1.416, H9 1.084, H10 1.093, H11 1.093
O2: C1 1.416, C3 1.402
C3: O2 1.402, C4 1.523, C6 1.502, H12 1.097
C4: C3 1.523, O5 1.204, H13 1.105
O5: C4 1.204
C6: C3 1.502, C7 1.337, H14 1.086
C7: C6 1.337, Si8 1.853, H15 1.085
Si8: C7 1.853, H16 1.476, H17 1.477, H18 1.476

Double bonds: C4=O5, C6=C7

C3 [C@@H]: H12, C4, C6 clockwise seen from O2
C6=C7 E: C3 and Si8 on opposite sides